Isomers (calculated, gas phase, 298.15 K)

C9H16ClN5O (±1.1 kJ/mol):

isomer	enthalpy above the lowest of these (kJ/mol)
N#CN(C=O)N[C@@H]1CCN[C@H](Cl)CC[C@H]1N	10.2
N#CN(C=O)N[C@@H]1CCN[C@@H](Cl)CC[C@H]1N	1.7
N#CN(C=O)N[C@@H]1CCN[C@H](Cl)CC[C@@H]1N	0.8
N#CN(C=O)N[C@@H]1CCN[C@@H](Cl)CC[C@@H]1N	0.0

C2H5B2N3O4 (±2 kJ/mol):

isomer	enthalpy above the lowest of these (kJ/mol)
OB(O)c1nn[nH]c1B(O)O	130.6
OB(O)c1nnc(B(O)O)[nH]1	59.7
OB(O)c1ncn(B(O)O)n1	0.0

C10H15ClN6O3S (±4 kJ/mol):

isomer	enthalpy above the lowest of these (kJ/mol)
CN(c1cnns1)[C@@]1(OC[C@@H]2CN2)C[C@@H]([N+](=O)[O-])[C@H](Cl)N1	506.1
COC(=O)[C@@]1(NC(=O)Nc2cn[nH]n2)SC[C@H](Cl)[C@]1(C)N	0.0

C6H13NO2 (±0.8 kJ/mol):

isomer	enthalpy above the lowest of these (kJ/mol)
CN(/C=C/O)CCCO	16.7
CN(/C=C\O)CCCO	0.0

C8H10N2O (±2 kJ/mol):

isomer	enthalpy above the lowest of these (kJ/mol)
C=Cc1ccnc(COC)n1	128.9
N#C[C@@H]1CCC=C[C@H]1C(N)=O	0.0

C12H10O3 (±1 kJ/mol):

isomer	enthalpy above the lowest of these (kJ/mol)
C#C[C@@H]1COC(=O)[C@@H]1Oc1ccccc1	2.9
C#C[C@@H]1COC(=O)[C@H]1Oc1ccccc1	0.0

C8H11NO4 (±1 kJ/mol):

isomer	enthalpy above the lowest of these (kJ/mol)
COC(=O)[C@@H]1CC[C@H](C(N)=O)C1=O	1.6
COC(=O)[C@@H]1CC[C@@H](C(N)=O)C1=O	0.0

C15H29N (±1.1 kJ/mol):

isomer	enthalpy above the lowest of these (kJ/mol)
C[C@@H](C1CCCCCC1)[C@H]1CCCCNC1	0.1
C[C@@H](C1CCCCCC1)[C@@H]1CCCCNC1	0.0